Conformers (calculated, isolated molecules, atoms numbered as in the SMILES, hydrogens last, ±0.004 eV)

**NC(=O)CS(=O)(=O)NCC(F)(F)F**

conformer	shape	relative energy (eV)
1	H14-N1-C2-O3 -170°; N1-C2-C4-S5 -130°; C2-C4-S5-O6 -176°; C4-S5-N8-C9 -94°; S5-N8-C9-C10 97°; hydrogen bond N8-H···O3 2.16 Å	0.000
2	H14-N1-C2-O3 -165°; N1-C2-C4-S5 -107°; C2-C4-S5-O6 -173°; C4-S5-N8-C9 -67°; S5-N8-C9-C10 -149°	0.005
3	H14-N1-C2-O3 -162°; N1-C2-C4-S5 -76°; C2-C4-S5-O6 58°; C4-S5-N8-C9 76°; S5-N8-C9-C10 139°	0.016
4	H14-N1-C2-O3 -7°; N1-C2-C4-S5 -48°; C2-C4-S5-O6 66°; C4-S5-N8-C9 -97°; S5-N8-C9-C10 114°; hydrogen bond N1-H···O6 2.12 Å	0.036

**CC(=O)OCOC(=O)[C@H](N)c1ccccc1**

conformer	shape	relative energy (eV)
1	C1-C2-O4-C5 178°; C2-O4-C5-O6 -81°; O4-C5-O6-C7 -82°; C5-O6-C7-O8 -2°; O6-C7-C9-N10 173°	0.000
2	C1-C2-O4-C5 -178°; C2-O4-C5-O6 82°; O4-C5-O6-C7 176°; C5-O6-C7-O8 1°; O6-C7-C9-N10 -155°	0.018
3	C1-C2-O4-C5 -178°; C2-O4-C5-O6 79°; O4-C5-O6-C7 -177°; C5-O6-C7-O8 -2°; O6-C7-C9-N10 -163°	0.025
4	C1-C2-O4-C5 -177°; C2-O4-C5-O6 79°; O4-C5-O6-C7 177°; C5-O6-C7-O8 -2°; O6-C7-C9-N10 167°	0.025
5	C1-C2-O4-C5 -179°; C2-O4-C5-O6 -180°; O4-C5-O6-C7 -84°; C5-O6-C7-O8 0°; O6-C7-C9-N10 -167°	0.032

**COc1c(NN)ccc([C@H](C#N)[C@H](O)OC)c1NO**

conformer	shape	relative energy (eV)
1	C1-O2-C3-C4 -81°; C3-C4-N5-N6 -160°; C4-N5-N6-H24 -83°; C8-C9-C10-C11 -126°; C9-C10-C13-O14 77°; hydrogen bond O19-H···N12 2.17 Å	0.000
2	C1-O2-C3-C4 90°; C3-C4-N5-N6 159°; C4-N5-N6-H24 83°; C8-C9-C10-C11 24°; C9-C10-C13-O14 46°; hydrogen bond O19-H···O15 1.93 Å	0.007
3	C1-O2-C3-C4 96°; C3-C4-N5-N6 -157°; C4-N5-N6-H24 -144°; C8-C9-C10-C11 38°; C9-C10-C13-O14 46°; hydrogen bond O19-H···O15 1.84 Å	0.012
4	C1-O2-C3-C4 -85°; C3-C4-N5-N6 -161°; C4-N5-N6-H24 -150°; C8-C9-C10-C11 -85°; C9-C10-C13-O14 79°; hydrogen bond O19-H···O15 1.87 Å	0.027
5	C1-O2-C3-C4 100°; C3-C4-N5-N6 -155°; C4-N5-N6-H24 -83°; C8-C9-C10-C11 28°; C9-C10-C13-O14 51°; hydrogen bond N18-H···O15 2.11 Å	0.093

**C[C@H]1CNCCC[C@@H]2C[C@@H](C(N)=O)NC[C@H]21**

conformer	shape	relative energy (eV)
1	C9-C10-C11-N12 121°; C10-C11-N12-H34 7°	0.000
2	C9-C10-C11-N12 109°; C10-C11-N12-H34 -179°	0.051
3	C9-C10-C11-N12 -66°; C10-C11-N12-H34 2°; hydrogen bond N14-H···O13 2.14 Å	0.074
4	C9-C10-C11-N12 94°; C10-C11-N12-H34 -170°	0.147